Computed enthalpies of isomers (gas phase, 298.15 K)

**C20H29N3 (±1 kcal/mol)**

isomer: enthalpy above the lowest of these (kcal/mol)
- C=C[C@@H]1CC[C@@]23CCCC[C@]2(N(C)c2ccnnc2)CC[C@@H]3C1: 40.7
- CC(C)(C)C1(NCc2cccc3ncncc23)CCCCCC1: 0.0

**C13H21NO3S (±0.3 kcal/mol)**

- CC(=O)N[C@@]12CSCC[C@H]1CC[C@@H](O)[C@H]2C(C)=O: 2.3
- CC(=O)N[C@@]12CSCC[C@@H]1CC[C@@H](O)[C@H]2C(C)=O: 1.3
- CC(=O)N[C@@]12CSCC[C@@H]1CC[C@H](O)[C@@H]2C(C)=O: 0.0

**C8H11NO3 (±0.2 kcal/mol)**

- C#CC/C(=N/COC(C)=O)OC: 5.1
- C#CC/C(=N\COC(C)=O)OC: 0.0

**C4H6F3NO2 (±0.5 kcal/mol)**

- CC(=O)ONCC(F)(F)F: 15.2
- COC(=N)COC(F)(F)F: 0.0

**C11H14N2O (±0.2 kcal/mol)**

- Nc1ccc(/N=C\C=C/CCO)cc1: 4.8
- Nc1ccc(/N=C\C=C\CCO)cc1: 3.4
- Nc1ccc(/N=C/C=C\CCO)cc1: 0.6
- Nc1ccc(/N=C/C=C/CCO)cc1: 0.0

**C6H11NO2 (±0.19 kcal/mol)**

- COC/C=N\CC(C)=O: 2.8
- COC/C=N/CC(C)=O: 0.0

**C6H10O4S2 (±0.2 kcal/mol)**

- C[S@@](=O)C(=O)/C=C/[C@@H](O)[S@@](C)=O: 1.3
- C[S@](=O)C(=O)/C=C/[C@@H](O)[S@@](C)=O: 1.1
- C[S@](=O)C(=O)/C=C\[C@@H](O)[S@@](C)=O: 0.1
- C[S@](=O)C(=O)/C=C/[C@H](O)[S@@](C)=O: 0.0

**C10H11N3OS (±0.7 kcal/mol)**

- C=Cc1cc(NN)c2sccc2c1NO: 88.5
- ONc1c[nH]nc1SCc1ccccc1: 73.1
- NCc1cc(OCc2ccnnc2)cs1: 68.0
- CSc1nc2ccc(NC(C)=O)cc2[nH]1: 0.0